**Reaction thermochemistry (calculated, isolated molecules, 298.15 K, machine-learned potential, ±0.7 kcal/mol)**

{"reaction": "O=[N+]([O-])c1nc2ccc(Cl)c([N+](=O)[O-])c2[nH]1 + water, O = O=[N+]([O-])c1nc2ccc(Cl)cc2[nH]1 + nitric acid, O[N+](=O)[O-]", "type": "reverse of the nitration of the aromatic ring with nitric acid", "heat_of_reaction_kcal_per_mol": 23.1}
{"reaction": "O=[N+]([O-])c1nc2ccc(Cl)c(Cl)c2[nH]1 + hydrogen chloride, Cl = O=[N+]([O-])c1nc2ccc(Cl)cc2[nH]1 + chlorine, ClCl", "type": "reverse of the chlorination of the aromatic ring", "heat_of_reaction_kcal_per_mol": 27.0}
{"reaction": "Nc1nc2ccc(Cl)cc2[nH]1 + 2 water, O = O=[N+]([O-])c1nc2ccc(Cl)cc2[nH]1 + 3 hydrogen, [H][H]", "type": "reverse of the reduction of the nitro group with hydrogen", "heat_of_reaction_kcal_per_mol": 119.4}
{"reaction": "O=[N+]([O-])c1nc2c([N+](=O)[O-])cc(Cl)cc2[nH]1 + water, O = O=[N+]([O-])c1nc2ccc(Cl)cc2[nH]1 + nitric acid, O[N+](=O)[O-]", "type": "reverse of the nitration of the aromatic ring with nitric acid", "heat_of_reaction_kcal_per_mol": 22.0}
{"reaction": "CC(CCl)C(=O)CC(=O)O = C=C(C)C(=O)CC(=O)O + hydrogen chloride, Cl", "type": "reverse of the addition of hydrogen chloride to the C=C bond", "heat_of_reaction_kcal_per_mol": 12.0}
{"reaction": "CC(C)(Cl)C(=O)CC(=O)O = C=C(C)C(=O)CC(=O)O + hydrogen chloride, Cl", "type": "reverse of the addition of hydrogen chloride to the C=C bond", "heat_of_reaction_kcal_per_mol": 13.7}
{"reaction": "C=C(C)C(O)(CC(=O)O)OC = C=C(C)C(=O)CC(=O)O + methanol, CO", "type": "reverse of the addition of methanol to the carbonyl group", "heat_of_reaction_kcal_per_mol": 10.6}
{"reaction": "CC(C)(Br)C(=O)CC(=O)O = C=C(C)C(=O)CC(=O)O + hydrogen bromide, Br", "type": "reverse of the addition of hydrogen bromide to the C=C bond", "heat_of_reaction_kcal_per_mol": 15.8}
{"reaction": "N#Cc1ccc(CC(Cl)CO)cc1 = N#Cc1ccc(CC(Cl)C=O)cc1 + hydrogen, [H][H]", "type": "reverse of the hydrogenation of the C=O bond", "heat_of_reaction_kcal_per_mol": 21.7}
{"reaction": "N#Cc1ccc(CC(Cl)(Cl)C=O)cc1 + hydrogen chloride, Cl = N#Cc1ccc(CC(Cl)C=O)cc1 + chlorine, ClCl", "type": "reverse of the chlorination of a saturated carbon", "heat_of_reaction_kcal_per_mol": 26.9}
{"reaction": "N#Cc1ccc(CC(Cl)C=O)c(Cl)c1 + hydrogen chloride, Cl = N#Cc1ccc(CC(Cl)C=O)cc1 + chlorine, ClCl", "type": "reverse of the chlorination of the aromatic ring", "heat_of_reaction_kcal_per_mol": 28.9}
{"reaction": "N#Cc1ccc(CC(Cl)C(=O)O)cc1 + water, O = N#Cc1ccc(CC(Cl)C=O)cc1 + hydrogen peroxide, OO", "type": "reverse of the oxidation of the C(=O)-H group with hydrogen peroxide", "heat_of_reaction_kcal_per_mol": 87.0}
{"reaction": "methyl formate, COC=O + COCc1ccc(C)o1 = COCc1ccc(C(=O)OC)o1 + methane, C", "type": "reverse of the exchange of groups with methane", "heat_of_reaction_kcal_per_mol": -5.9}
{"reaction": "COC(=O)c1ccc(C(Cl)OC)o1 + hydrogen chloride, Cl = COCc1ccc(C(=O)OC)o1 + chlorine, ClCl", "type": "reverse of the chlorination of a saturated carbon", "heat_of_reaction_kcal_per_mol": 31.7}
{"reaction": "dimethyl ether, COC + COC(=O)c1ccc(C)o1 = COCc1ccc(C(=O)OC)o1 + methane, C", "type": "reverse of the exchange of groups with methane", "heat_of_reaction_kcal_per_mol": -2.3}
{"reaction": "COCc1ccc(C(=O)OCCl)o1 + hydrogen chloride, Cl = COCc1ccc(C(=O)OC)o1 + chlorine, ClCl", "type": "reverse of the chlorination of a saturated carbon", "heat_of_reaction_kcal_per_mol": 28.0}